Bond dissociation enthalpies (calculated, isolated molecules, 298.15 K, from a machine-learned potential, ±0.02 eV)

CC(C)CC#CCC#N:

bond  radicals formed                           bond dissociation enthalpy (eV)
C-C   [CH2]C(C)C + [C]#CCC#N                    5.518
C-C   [C]#CCC(C)C + [CH2]C#N                    4.952
C-C   [CH2]C#CCC(C)C + [C]#N                    4.587
C-H   [CH2]C(C)CC#CCC#N + hydrogen atom, [H]    4.427
C-H   C[C](C)CC#CCC#N + hydrogen atom, [H]      4.246
C-H   CC(C)[CH]C#CCC#N + hydrogen atom, [H]     3.910
C-C   methyl radical, [CH3] + C[CH]CC#CCC#N     3.906
C-H   CC(C)CC#C[CH]C#N + hydrogen atom, [H]     3.599
C-C   isopropyl radical, C[CH]C + [CH2]C#CCC#N  3.396

CCC(F)Cl:

bond  radicals formed                      bond dissociation enthalpy (eV)
C-F   CC[CH]Cl + fluorine atom, [F]        4.872
C-H   [CH2]CC(F)Cl + hydrogen atom, [H]    4.419
C-H   C[CH]C(F)Cl + hydrogen atom, [H]     4.298
C-H   CC[C](F)Cl + hydrogen atom, [H]      4.257
C-C   ethyl radical, [CH2]C + F[CH]Cl      3.997
C-C   methyl radical, [CH3] + [CH2]C(F)Cl  3.951
C-Cl  CC[CH]F + chlorine atom, [Cl]        3.733

C=Cc1cocc1Cl:

bond  radicals formed                       bond dissociation enthalpy (eV)
C-C   vinyl radical, [CH]=C + Clc1[c]coc1   5.393
C-H   C=Cc1co[c]c1Cl + hydrogen atom, [H]   5.269
C-H   C=Cc1[c]occ1Cl + hydrogen atom, [H]   5.201
C-H   [CH]=Cc1cocc1Cl + hydrogen atom, [H]  4.829
C-H   C=[C]c1cocc1Cl + hydrogen atom, [H]   4.549
C-Cl  C=Cc1[c]coc1 + chlorine atom, [Cl]    4.330